## Conformers, calculated (gas phase, atoms numbered as in the SMILES, hydrogens last, ±0.1 kcal/mol)

### COC(=O)[C@@H]1CC[C@H](C2CCC2)C1=O

{"conformer": "1", "shape": "C1-O2-C3-O4 2°; O2-C3-C5-C6 -145°; C7-C8-C9-C10 71°", "delta_e_kcal_per_mol": 0.00}
{"conformer": "2", "shape": "C1-O2-C3-O4 3°; O2-C3-C5-C6 -155°; C7-C8-C9-C10 -59°", "delta_e_kcal_per_mol": 0.29}
{"conformer": "3", "shape": "C1-O2-C3-O4 3°; O2-C3-C5-C6 -147°; C7-C8-C9-C10 -68°", "delta_e_kcal_per_mol": 0.50}
{"conformer": "4", "shape": "C1-O2-C3-O4 -2°; O2-C3-C5-C6 68°; C7-C8-C9-C10 67°", "delta_e_kcal_per_mol": 1.36}

### CC(=O)Nc1cccc(NCC(C)(C)C)c1

{"conformer": "1", "shape": "C1-C2-N4-C5 -175°; C2-N4-C5-C6 169°; C8-C9-N10-C11 -168°; C9-N10-C11-C12 87°; N10-C11-C12-C13 179°", "delta_e_kcal_per_mol": 0.00}
{"conformer": "2", "shape": "C1-C2-N4-C5 -177°; C2-N4-C5-C6 178°; C8-C9-N10-C11 166°; C9-N10-C11-C12 -177°; N10-C11-C12-C13 62°", "delta_e_kcal_per_mol": 0.12}
{"conformer": "3", "shape": "C1-C2-N4-C5 -176°; C2-N4-C5-C6 175°; C8-C9-N10-C11 -17°; C9-N10-C11-C12 -178°; N10-C11-C12-C13 -179°", "delta_e_kcal_per_mol": 0.15}
{"conformer": "4", "shape": "C1-C2-N4-C5 -176°; C2-N4-C5-C6 178°; C8-C9-N10-C11 -24°; C9-N10-C11-C12 113°; N10-C11-C12-C13 179°", "delta_e_kcal_per_mol": 0.20}
{"conformer": "5", "shape": "C1-C2-N4-C5 -178°; C2-N4-C5-C6 -179°; C8-C9-N10-C11 21°; C9-N10-C11-C12 87°; N10-C11-C12-C13 -62°", "delta_e_kcal_per_mol": 0.50}

### NS(=O)(=O)COC(=O)c1ncncc1Cl

{"conformer": "1", "shape": "H16-N1-S2-O3 -51°; N1-S2-C5-O6 -45°; S2-C5-O6-C7 -89°; C5-O6-C7-O8 -26°; O6-C7-C9-N10 -40°", "delta_e_kcal_per_mol": 0.00}
{"conformer": "2", "shape": "H16-N1-S2-O3 -59°; N1-S2-C5-O6 -101°; S2-C5-O6-C7 70°; C5-O6-C7-O8 1°; O6-C7-C9-N10 -50°; hydrogen bond N1-H···O8 2.18 Å", "delta_e_kcal_per_mol": 0.54}
{"conformer": "3", "shape": "H16-N1-S2-O3 146°; N1-S2-C5-O6 59°; S2-C5-O6-C7 97°; C5-O6-C7-O8 11°; O6-C7-C9-N10 42°", "delta_e_kcal_per_mol": 0.81}
{"conformer": "4", "shape": "H16-N1-S2-O3 141°; N1-S2-C5-O6 59°; S2-C5-O6-C7 103°; C5-O6-C7-O8 4°; O6-C7-C9-N10 -109°", "delta_e_kcal_per_mol": 1.18}
{"conformer": "5", "shape": "H16-N1-S2-O3 122°; N1-S2-C5-O6 -61°; S2-C5-O6-C7 167°; C5-O6-C7-O8 2°; O6-C7-C9-N10 43°", "delta_e_kcal_per_mol": 1.75}

### CNCc1c([N+](=O)[O-])c(O)c(Br)c(S(=O)(=O)C/C=N/O)c1P(C)C

{"conformer": "1", "shape": "C1-N2-C3-C4 171°; N2-C3-C4-C5 -56°; C4-C5-N6-O7 136°; C5-C9-O10-H31 16°; C11-C13-S14-O15 -148°; hydrogen bond O10-H···O7 1.80 Å", "delta_e_kcal_per_mol": 0.00}
{"conformer": "2", "shape": "C1-N2-C3-C4 -75°; N2-C3-C4-C5 129°; C4-C5-N6-O7 136°; C5-C9-O10-H31 16°; C11-C13-S14-O15 61°; hydrogen bond O10-H···O7 1.81 Å", "delta_e_kcal_per_mol": 1.09}
{"conformer": "3", "shape": "C1-N2-C3-C4 -171°; N2-C3-C4-C5 56°; C4-C5-N6-O7 44°; C5-C9-O10-H31 -15°; C11-C13-S14-O15 162°; hydrogen bond O10-H···O8 1.78 Å", "delta_e_kcal_per_mol": 1.48}
{"conformer": "4", "shape": "C1-N2-C3-C4 -177°; N2-C3-C4-C5 82°; C4-C5-N6-O7 -80°; C5-C9-O10-H31 179°; C11-C13-S14-O15 29°; hydrogen bond N2-H···O7 2.18 Å", "delta_e_kcal_per_mol": 2.00}
{"conformer": "5", "shape": "C1-N2-C3-C4 -172°; N2-C3-C4-C5 59°; C4-C5-N6-O7 -137°; C5-C9-O10-H31 -16°; C11-C13-S14-O15 37°; hydrogen bond O10-H···O7 1.79 Å", "delta_e_kcal_per_mol": 2.61}

### CC(C)(C)[C@@H]1N[C@H]1c1ccc(C(F)(F)F)cc1

{"conformer": "1", "shape": "C1-C2-C5-N6 -75°; N6-C7-C8-C9 -144°; C10-C11-C12-F13 16°", "delta_e_kcal_per_mol": 0.00}
{"conformer": "2", "shape": "C1-C2-C5-N6 164°; N6-C7-C8-C9 -41°; C10-C11-C12-F13 -118°", "delta_e_kcal_per_mol": 1.34}

### CC(=O)CCOC(=N)CB(O)O

{"conformer": "1", "shape": "C1-C2-C4-C5 178°; C2-C4-C5-O6 -65°; C4-C5-O6-C7 176°; C5-O6-C7-N8 6°; O6-C7-C9-B10 69°; hydrogen bond O12-H···O3 2.03 Å", "delta_e_kcal_per_mol": 0.00}
{"conformer": "2", "shape": "C1-C2-C4-C5 94°; C2-C4-C5-O6 60°; C4-C5-O6-C7 81°; C5-O6-C7-N8 2°; O6-C7-C9-B10 88°; hydrogen bond O12-H···O3 1.84 Å", "delta_e_kcal_per_mol": 0.41}
{"conformer": "3", "shape": "C1-C2-C4-C5 179°; C2-C4-C5-O6 -68°; C4-C5-O6-C7 174°; C5-O6-C7-N8 6°; O6-C7-C9-B10 69°; hydrogen bond O12-H···O3 2.05 Å", "delta_e_kcal_per_mol": 4.08}
{"conformer": "4", "shape": "C1-C2-C4-C5 -143°; C2-C4-C5-O6 64°; C4-C5-O6-C7 83°; C5-O6-C7-N8 2°; O6-C7-C9-B10 90°", "delta_e_kcal_per_mol": 6.01}
{"conformer": "5", "shape": "C1-C2-C4-C5 42°; C2-C4-C5-O6 57°; C4-C5-O6-C7 178°; C5-O6-C7-N8 3°; O6-C7-C9-B10 67°", "delta_e_kcal_per_mol": 8.41}